# Isomers, computed (gas phase, 298.15 K)

## C19H23NS2 (±0.3 kcal/mol)

isomer,ΔH relative to the lowest isomer listed (kcal/mol)
C(=C\c1ccccc1C[C@H]1CCCCSCC1)/c1cnsc1,0.0
C(=C/c1ccccc1C[C@H]1CCCCSCC1)/c1cnsc1,3.3

## C8H17BN5O2PS (±0.3 kcal/mol)

isomer,ΔH relative to the lowest isomer listed (kcal/mol)
CP(C)[C@H]1NCC[C@]1(SCc1nnn[nH]1)B(O)O,0.0
CP(C)[C@H]1NCC[C@@]1(SCc1nnn[nH]1)B(O)O,3.0

## C7H10F2O2 (±0.2 kcal/mol)

isomer,ΔH relative to the lowest isomer listed (kcal/mol)
CC(=O)C/C=C(\O)CC(F)F,0.0
CC(=O)C/C=C(/O)CC(F)F,4.8

## C6H11BO6 (±0.6 kcal/mol)

isomer,ΔH relative to the lowest isomer listed (kcal/mol)
CC(=O)O[C@H](CCC(=O)O)B(O)O,0.0
C[C@H](CB(O)O)OC(=O)CC(=O)O,0.3
CC(=O)OC[C@H](OC(C)=O)B(O)O,9.6
O=C(O)CCC(=O)C[C@H](O)B(O)O,10.8
O=C(CCCO)OC(=O)CB(O)O,14.1
CC(=O)OCC(=O)C[C@H](O)B(O)O,22.2

## C10H19FN2O4 (±0.3 kcal/mol)

isomer,ΔH relative to the lowest isomer listed (kcal/mol)
CO[C@]1(F)CN(COCCO)[C@H]2CNCO[C@H]21,0.0
CO[C@]1(F)CN(COCCO)[C@@H]2CNCO[C@@H]21,2.0
CO[C@]1(F)CN(COCCO)[C@@H]2CNCO[C@H]21,2.2
CO[C@]1(F)CN(COCCO)[C@H]2CNCO[C@@H]21,2.4

## C10H12O3 (±0.2 kcal/mol)

isomer,ΔH relative to the lowest isomer listed (kcal/mol)
C=C/C=C(/C(=O)OC(C)=O)C1CC1,0.0
C=C/C=C(\C(=O)OC(C)=O)C1CC1,1.6